**Computed enthalpies of isomers (gas phase, 298.15 K)**

C6H10ClNO (±0.008 eV):

isomer	enthalpy above the lowest of these (eV)
C/N=C(/Cl)CCC(C)=O	0.245
C/N=C(\Cl)CCC(C)=O	0.000

C6H7F3O2 (±0.009 eV):

isomer	enthalpy above the lowest of these (eV)
CC(=O)O[C@H]1C[C@H]1C(F)(F)F	0.068
CC(=O)O[C@H]1C[C@@H]1C(F)(F)F	0.000

C14H14ClNO (±0.03 eV):

isomer	enthalpy above the lowest of these (eV)
CC(=O)N/C=C/C=C/C=C/c1ccc(Cl)cc1	0.952
Cl[C@H](CCOc1ccccc1)c1ccncc1	0.740
Nc1ccc(COCc2ccc(Cl)cc2)cc1	0.636
Nc1ccc([C@H](Cl)COc2ccccc2)cc1	0.506
N[C@H](Cc1ccc(Cl)cc1)Oc1ccccc1	0.387
Nc1ccc(C[C@H](Cl)Oc2ccccc2)cc1	0.339
Nc1ccc([C@H](O)Cc2ccc(Cl)cc2)cc1	0.099
N[C@](O)(Cc1ccc(Cl)cc1)c1ccccc1	0.000

C10H15NO2 (±0.01 eV):

isomer	enthalpy above the lowest of these (eV)
C=C[C@H]1C[C@H](NC(C)=O)CCC1=O	0.156
C=C[C@H]1C[C@@H](NC(C)=O)CCC1=O	0.000

C12H14O3 (±0.011 eV):

isomer	enthalpy above the lowest of these (eV)
COC[C@H]1COC(=O)[C@H]1c1ccccc1	0.050
COC[C@H]1COC(=O)[C@@H]1c1ccccc1	0.000

C9H17N3O2S (±0.011 eV):

isomer	enthalpy above the lowest of these (eV)
C=CO[C@H](N)[C@@H]1SCN(C)[C@H]1NC(C)=O	0.065
C=CO[C@H](N)[C@@H]1SCN(C)[C@@H]1NC(C)=O	0.053
C=CO[C@H](N)[C@H]1SCN(C)[C@H]1NC(C)=O	0.031
C=CO[C@H](N)[C@H]1SCN(C)[C@@H]1NC(C)=O	0.000

C7H13NO2 (±0.02 eV):

isomer	enthalpy above the lowest of these (eV)
C#CC[C@](O)(OC)N(C)C	2.741
C#CC[C@H](O)[C@H](O)CCN	2.153
CN(C)C/C=C/C(=O)CO	1.651
COC[C@H](CO)CCC#N	1.197
C=C(C)CNC(=O)COC	1.020
CC(=O)OC[C@H](N)C1CC1	0.920
CC(=O)N[C@H]1CCCCO1	0.000

C9H18O2 (±0.02 eV):

isomer	enthalpy above the lowest of these (eV)
COC(=O)C[C@H](C)CC(C)C	0.450
CC(C)COC(=O)CC(C)C	0.294
CCCOC(=O)CC(C)(C)C	0.287
CCCC(=O)OCC(C)(C)C	0.252
CC[C@H](C)OC(=O)CC(C)C	0.195
CC(=O)O[C@H](C)CC(C)(C)C	0.164
CC(C)OC(=O)CC(C)(C)C	0.120
C[C@H](CC(=O)O)CC(C)(C)C	0.000